## Calculated bond lengths and angles (gas phase, atoms numbered as in the SMILES, hydrogens last)

### O=C(Nc1ccc2c(c1)CCC2)N1CCCc2ccccc21

{"bond": "O1=C2", "length_angstrom": 1.218}
{"bond": "C2-N3", "length_angstrom": 1.368}
{"bond": "N3-C4", "length_angstrom": 1.406}
{"bond": "C4:C5", "length_angstrom": 1.400}
{"bond": "C5:C6", "length_angstrom": 1.389}
{"bond": "C6:C7", "length_angstrom": 1.388}
{"bond": "C7:C8", "length_angstrom": 1.393}
{"bond": "C8:C9", "length_angstrom": 1.389}
{"bond": "C8-C10", "length_angstrom": 1.508}
{"bond": "C10-C11", "length_angstrom": 1.539}
{"bond": "C11-C12", "length_angstrom": 1.539}
{"bond": "C2-N13", "length_angstrom": 1.398}
{"bond": "N13-C14", "length_angstrom": 1.460}
{"bond": "C14-C15", "length_angstrom": 1.521}
{"bond": "C15-C16", "length_angstrom": 1.525}
{"bond": "C16-C17", "length_angstrom": 1.511}
{"bond": "C17:C18", "length_angstrom": 1.396}
{"bond": "C18:C19", "length_angstrom": 1.386}
{"bond": "C19:C20", "length_angstrom": 1.392}
{"bond": "C20:C21", "length_angstrom": 1.386}
{"bond": "C21:C22", "length_angstrom": 1.401}
{"bond": "C9:C4", "length_angstrom": 1.397}
{"bond": "C22-N13", "length_angstrom": 1.417}
{"bond": "C12-C7", "length_angstrom": 1.507}
{"bond": "C22:C17", "length_angstrom": 1.401}

{"angle": "O1-C2-N3", "value_degrees": 123.8}
{"angle": "O1-C2-N13", "value_degrees": 121.1}
{"angle": "N3-C2-N13", "value_degrees": 115.1}
{"angle": "C2-N3-C4", "value_degrees": 127.4}
{"angle": "N3-C4-C5", "value_degrees": 116.3}
{"angle": "N3-C4-C9", "value_degrees": 123.6}
{"angle": "C5-C4-C9", "value_degrees": 120.1}
{"angle": "C4-C5-C6", "value_degrees": 120.9}
{"angle": "C5-C6-C7", "value_degrees": 119.2}
{"angle": "C6-C7-C8", "value_degrees": 119.7}
{"angle": "C6-C7-C12", "value_degrees": 129.8}
{"angle": "C8-C7-C12", "value_degrees": 110.6}
{"angle": "C7-C8-C9", "value_degrees": 121.9}
{"angle": "C7-C8-C10", "value_degrees": 110.1}

### CN(C)[C@@H](O)Cc1nnc(C(C)(C)C)n1C(F)(F)F

{"bond": "C1-N2", "length_angstrom": 1.458}
{"bond": "N2-C3", "length_angstrom": 1.457}
{"bond": "N2-C4", "length_angstrom": 1.437}
{"bond": "C4-O5", "length_angstrom": 1.419}
{"bond": "C4-C6", "length_angstrom": 1.529}
{"bond": "C6-C7", "length_angstrom": 1.493}
{"bond": "C7:N8", "length_angstrom": 1.299}
{"bond": "N8:N9", "length_angstrom": 1.378}
{"bond": "N9:C10", "length_angstrom": 1.300}
{"bond": "C10-C11", "length_angstrom": 1.513}
{"bond": "C11-C12", "length_angstrom": 1.533}
{"bond": "C11-C13", "length_angstrom": 1.534}
{"bond": "C11-C14", "length_angstrom": 1.533}
{"bond": "C10:N15", "length_angstrom": 1.402}
{"bond": "N15-C16", "length_angstrom": 1.421}
{"bond": "C16-F17", "length_angstrom": 1.325}
{"bond": "C16-F18", "length_angstrom": 1.332}
{"bond": "C16-F19", "length_angstrom": 1.325}
{"bond": "N15:C7", "length_angstrom": 1.389}

{"angle": "C1-N2-C3", "value_degrees": 109.8}
{"angle": "C1-N2-C4", "value_degrees": 113.9}
{"angle": "C3-N2-C4", "value_degrees": 110.8}
{"angle": "N2-C4-O5", "value_degrees": 110.7}
{"angle": "N2-C4-C6", "value_degrees": 110.7}
{"angle": "O5-C4-C6", "value_degrees": 111.0}
{"angle": "C4-C6-C7", "value_degrees": 110.8}
{"angle": "C6-C7-N8", "value_degrees": 123.9}
{"angle": "C6-C7-N15", "value_degrees": 127.0}
{"angle": "N8-C7-N15", "value_degrees": 109.1}
{"angle": "C7-N8-N9", "value_degrees": 108.6}
{"angle": "N8-N9-C10", "value_degrees": 108.9}
{"angle": "N9-C10-C11", "value_degrees": 122.0}
{"angle": "N9-C10-N15", "value_degrees": 108.4}

### O=C1CCC[C@@H]1Oc1ccccc1

{"bond": "O1=C2", "length_angstrom": 1.206}
{"bond": "C2-C3", "length_angstrom": 1.521}
{"bond": "C3-C4", "length_angstrom": 1.532}
{"bond": "C4-C5", "length_angstrom": 1.537}
{"bond": "C5-C6", "length_angstrom": 1.516}
{"bond": "C6-O7", "length_angstrom": 1.425}
{"bond": "O7-C8", "length_angstrom": 1.371}
{"bond": "C8:C9", "length_angstrom": 1.390}
{"bond": "C9:C10", "length_angstrom": 1.395}
{"bond": "C10:C11", "length_angstrom": 1.387}
{"bond": "C11:C12", "length_angstrom": 1.393}
{"bond": "C12:C13", "length_angstrom": 1.386}
{"bond": "C6-C2", "length_angstrom": 1.541}
{"bond": "C13:C8", "length_angstrom": 1.394}

{"angle": "O1-C2-C3", "value_degrees": 126.0}
{"angle": "O1-C2-C6", "value_degrees": 125.8}
{"angle": "C3-C2-C6", "value_degrees": 108.1}
{"angle": "C2-C3-C4", "value_degrees": 105.3}
{"angle": "C3-C4-C5", "value_degrees": 104.0}
{"angle": "C4-C5-C6", "value_degrees": 103.9}
{"angle": "C5-C6-O7", "value_degrees": 106.4}
{"angle": "C5-C6-C2", "value_degrees": 102.1}
{"angle": "O7-C6-C2", "value_degrees": 109.2}
{"angle": "C6-O7-C8", "value_degrees": 118.5}
{"angle": "O7-C8-C9", "value_degrees": 124.4}
{"angle": "O7-C8-C13", "value_degrees": 115.1}
{"angle": "C9-C8-C13", "value_degrees": 120.5}
{"angle": "C8-C9-C10", "value_degrees": 118.9}

### C=C[C@@](N)(C#N)Cc1ccco1

{"bond": "C1=C2", "length_angstrom": 1.330}
{"bond": "C2-C3", "length_angstrom": 1.509}
{"bond": "C3-N4", "length_angstrom": 1.457}
{"bond": "C3-C5", "length_angstrom": 1.483}
{"bond": "C5#N6", "length_angstrom": 1.157}
{"bond": "C3-C7", "length_angstrom": 1.547}
{"bond": "C7-C8", "length_angstrom": 1.484}
{"bond": "C8:C9", "length_angstrom": 1.356}
{"bond": "C9:C10", "length_angstrom": 1.432}
{"bond": "C10:C11", "length_angstrom": 1.353}
{"bond": "C11:O12", "length_angstrom": 1.362}
{"bond": "O12:C8", "length_angstrom": 1.368}

{"angle": "C1-C2-C3", "value_degrees": 125.9}
{"angle": "C2-C3-N4", "value_degrees": 107.9}
{"angle": "C2-C3-C5", "value_degrees": 110.2}
{"angle": "C2-C3-C7", "value_degrees": 108.8}
{"angle": "N4-C3-C5", "value_degrees": 112.6}
{"angle": "N4-C3-C7", "value_degrees": 108.9}
{"angle": "C5-C3-C7", "value_degrees": 108.4}
{"angle": "C3-C5-N6", "value_degrees": 179.0}
{"angle": "C3-C7-C8", "value_degrees": 114.4}
{"angle": "C7-C8-C9", "value_degrees": 132.8}
{"angle": "C7-C8-O12", "value_degrees": 117.3}
{"angle": "C9-C8-O12", "value_degrees": 109.9}
{"angle": "C8-C9-C10", "value_degrees": 106.6}
{"angle": "C9-C10-C11", "value_degrees": 106.1}

### CCOC1NCCCCN1

{"bond": "C1-C2", "length_angstrom": 1.509}
{"bond": "C2-O3", "length_angstrom": 1.417}
{"bond": "O3-C4", "length_angstrom": 1.407}
{"bond": "C4-N5", "length_angstrom": 1.434}
{"bond": "N5-C6", "length_angstrom": 1.458}
{"bond": "C6-C7", "length_angstrom": 1.528}
{"bond": "C7-C8", "length_angstrom": 1.524}
{"bond": "C8-C9", "length_angstrom": 1.524}
{"bond": "C9-N10", "length_angstrom": 1.457}
{"bond": "N10-C4", "length_angstrom": 1.441}

{"angle": "C1-C2-O3", "value_degrees": 107.8}
{"angle": "C2-O3-C4", "value_degrees": 113.1}
{"angle": "O3-C4-N5", "value_degrees": 112.4}
{"angle": "O3-C4-N10", "value_degrees": 103.8}
{"angle": "N5-C4-N10", "value_degrees": 113.3}
{"angle": "C4-N5-C6", "value_degrees": 117.9}
{"angle": "N5-C6-C7", "value_degrees": 113.7}
{"angle": "C6-C7-C8", "value_degrees": 114.8}
{"angle": "C7-C8-C9", "value_degrees": 114.3}
{"angle": "C8-C9-N10", "value_degrees": 110.9}
{"angle": "C9-N10-C4", "value_degrees": 115.7}

### C=C[C@@H](F)S/C=C\C(C)(C)C

{"bond": "C1=C2", "length_angstrom": 1.330}
{"bond": "C2-C3", "length_angstrom": 1.491}
{"bond": "C3-F4", "length_angstrom": 1.381}
{"bond": "C3-S5", "length_angstrom": 1.806}
{"bond": "S5-C6", "length_angstrom": 1.756}
{"bond": "C6=C7", "length_angstrom": 1.337}
{"bond": "C7-C8", "length_angstrom": 1.515}
{"bond": "C8-C9", "length_angstrom": 1.528}
{"bond": "C8-C10", "length_angstrom": 1.531}
{"bond": "C8-C11", "length_angstrom": 1.532}

{"angle": "C1-C2-C3", "value_degrees": 123.9}
{"angle": "C2-C3-F4", "value_degrees": 110.3}
{"angle": "C2-C3-S5", "value_degrees": 113.2}
{"angle": "F4-C3-S5", "value_degrees": 110.8}
{"angle": "C3-S5-C6", "value_degrees": 99.8}
{"angle": "S5-C6-C7", "value_degrees": 126.4}
{"angle": "C6-C7-C8", "value_degrees": 129.0}
{"angle": "C7-C8-C9", "value_degrees": 108.3}
{"angle": "C7-C8-C10", "value_degrees": 111.3}
{"angle": "C7-C8-C11", "value_degrees": 110.0}
{"angle": "C9-C8-C10", "value_degrees": 108.5}
{"angle": "C9-C8-C11", "value_degrees": 108.9}
{"angle": "C10-C8-C11", "value_degrees": 109.8}